Calculated conformers (gas phase, atoms numbered as in the SMILES, hydrogens last, from a machine-learned potential, ±0.4 kJ/mol)

C=Cc1ncnc(C#N)c1N(COCO)C(=O)c1nnn[nH]1

conformer,shape,energy above the lowest (kJ/mol)
1,C1-C2-C3-N4 -1°; C7-C10-N11-C12 92°; C10-N11-C12-O13 -71°; N11-C12-O13-C14 -96°; C12-O13-C14-O15 62°; hydrogen bond O15-H···N9 2.08 Å,0.0
2,C1-C2-C3-N4 3°; C7-C10-N11-C12 73°; C10-N11-C12-O13 84°; N11-C12-O13-C14 81°; C12-O13-C14-O15 -92°,8.6
3,C1-C2-C3-N4 13°; C7-C10-N11-C12 81°; C10-N11-C12-O13 76°; N11-C12-O13-C14 -174°; C12-O13-C14-O15 -65°,10.7
4,C1-C2-C3-N4 7°; C7-C10-N11-C12 82°; C10-N11-C12-O13 91°; N11-C12-O13-C14 160°; C12-O13-C14-O15 67°,11.3
5,C1-C2-C3-N4 -8°; C7-C10-N11-C12 110°; C10-N11-C12-O13 -104°; N11-C12-O13-C14 100°; C12-O13-C14-O15 -68°,11.5

C=Cc1ncnc(C(=O)n2cnc(C(N)=O)c2CC)n1

conformer,shape,energy above the lowest (kJ/mol)
1,C1-C2-C3-N4 179°; N6-C7-C8-O9 48°; C7-C8-N10-C11 16°; N12-C13-C14-N15 -4°; C13-C14-N15-H26 4°,0.0
2,C1-C2-C3-N4 -179°; N6-C7-C8-O9 123°; C7-C8-N10-C11 -12°; N12-C13-C14-N15 -2°; C13-C14-N15-H26 2°,0.3
3,C1-C2-C3-N4 0°; N6-C7-C8-O9 -125°; C7-C8-N10-C11 15°; N12-C13-C14-N15 -3°; C13-C14-N15-H26 3°,0.5
4,C1-C2-C3-N4 178°; N6-C7-C8-O9 82°; C7-C8-N10-C11 -179°; N12-C13-C14-N15 -3°; C13-C14-N15-H26 179°,3.0
5,C1-C2-C3-N4 0°; N6-C7-C8-O9 76°; C7-C8-N10-C11 -174°; N12-C13-C14-N15 -3°; C13-C14-N15-H26 178°,3.7

C=Cc1ncnc(C(N)=O)n1

conformer,shape,energy above the lowest (kJ/mol)
1,C1-C2-C3-N4 180°; N6-C7-C8-N9 0°; C7-C8-N9-H16 -180°,0.0
2,C1-C2-C3-N4 0°; N6-C7-C8-N9 1°; C7-C8-N9-H16 -178°,1.7
3,C1-C2-C3-N4 180°; N6-C7-C8-N9 -178°; C7-C8-N9-H16 -178°,4.3